**Calculated conformers (isolated molecules, atoms numbered as in the SMILES, hydrogens last, ±0.4 kJ/mol)**

COCSSCC(=O)O

conformer  shape                                                                                                                    relative energy (kJ/mol)
1          C1-O2-C3-S4 -70°; O2-C3-S4-S5 -70°; C3-S4-S5-C6 81°; S4-S5-C6-C7 59°; S5-C6-C7-O8 -106°                                  0.00
2          C1-O2-C3-S4 74°; O2-C3-S4-S5 68°; C3-S4-S5-C6 -89°; S4-S5-C6-C7 117°; S5-C6-C7-O8 119°; hydrogen bond O9-H···O2 1.78 Å   2.69
3          C1-O2-C3-S4 180°; O2-C3-S4-S5 74°; C3-S4-S5-C6 -91°; S4-S5-C6-C7 112°; S5-C6-C7-O8 116°; hydrogen bond O9-H···O2 1.76 Å  7.03
4          C1-O2-C3-S4 172°; O2-C3-S4-S5 -80°; C3-S4-S5-C6 75°; S4-S5-C6-C7 -90°; S5-C6-C7-O8 -21°                                  8.73
5          C1-O2-C3-S4 -78°; O2-C3-S4-S5 159°; C3-S4-S5-C6 -93°; S4-S5-C6-C7 78°; S5-C6-C7-O8 -93°                                  10.56

C=CN[C@@H](C=C)c1ccc(F)cc1

conformer  shape                                                                     relative energy (kJ/mol)
1          C1-C2-N3-C4 15°; C2-N3-C4-C5 163°; N3-C4-C5-C6 -118°; N3-C4-C7-C8 -27°    0.00
2          C1-C2-N3-C4 -8°; C2-N3-C4-C5 170°; N3-C4-C5-C6 123°; N3-C4-C7-C8 150°     2.51
3          C1-C2-N3-C4 -146°; C2-N3-C4-C5 173°; N3-C4-C5-C6 -120°; N3-C4-C7-C8 -36°  5.08
4          C1-C2-N3-C4 145°; C2-N3-C4-C5 65°; N3-C4-C5-C6 -123°; N3-C4-C7-C8 -45°    5.89
5          C1-C2-N3-C4 -13°; C2-N3-C4-C5 171°; N3-C4-C5-C6 -10°; N3-C4-C7-C8 129°    6.26